Calculated reaction thermochemistry (isolated molecules, 298.15 K, ±3 kJ/mol)

reaction	heat of reaction (kJ/mol)	Gibbs energy of reaction (kJ/mol)
CCC1CCC(CC)C1 + C = CC + CCC1CCC(C)C1	11	7
CCC1CCC(CC)C1 + ClCl = CCC1CCC(C(C)Cl)C1 + Cl	-136	-131
O=CCNc1cccc(-c2ccccc2)c1 + C = C=O + CCNc1cccc(-c2ccccc2)c1	44	38
O=CCNc1cccc(-c2ccccc2)c1 + O[N+](=O)[O-] = O=CCNc1cc(-c2ccccc2)cc([N+](=O)[O-])c1 + O	-131	-125
C=Cc1cccc(OCBr)c1 + ClCl = C=Cc1cccc(OCBr)c1Cl + Cl	-109	-106
C=Cc1cccc(OCBr)c1 + Cl = CC(Cl)c1cccc(OCBr)c1	-61	-15
CC(=O)NCNC(=O)OCc1ccccc1 + O[N+](=O)[O-] = CC(=O)NCNC(=O)OCc1cccc([N+](=O)[O-])c1 + O	-128	-120
CC(=O)NCNC(=O)OCc1ccccc1 + O = CC(=O)O + NCNC(=O)OCc1ccccc1	25	17
CC(=O)OCC(O)=CCC#N + Br = CC(=O)OCC(O)(Br)CCC#N	-65	-14
CC(=O)OCC(O)=CCC#N + BrBr = CC(=O)OCC(O)(Br)C(Br)CC#N	-104	-53
CC(C)c1cccc(C(=O)OCS(C)(=O)=O)c1 + O = CC(C)c1cccc(C(=O)O)c1 + CS(=O)(=O)CO	0	-10
CC(C)c1cccc(C(=O)OCS(C)(=O)=O)c1 + C = CCC + Cc1cccc(C(=O)OCS(C)(=O)=O)c1	16	5